## Effects of one substituent, calculated (isolated molecules, 298.15 K, from a machine-learned potential, ±0.5 kcal/mol)

### Bond dissociation enthalpy

substituent: molecule; product; bond dissociation enthalpy (kcal/mol)
- tert-butyl: CC(CC#N)CC(C)(C)C; CC([CH]C#N)CC(C)(C)C + [H]; 92.5
- benzyl: CC(CC#N)CCc1ccccc1; CC([CH]C#N)CCc1ccccc1 + [H]; 93.2
- acetoxy: CC(=O)OCC(C)CC#N; CC(=O)OCC(C)[CH]C#N + [H]; 93.3
- methyl: CCC(C)CC#N; CCC(C)[CH]C#N + [H]; 93.3
- amino: CC(CN)CC#N; CC([CH]C#N)CN + [H]; 93.5
- aminomethyl: CC(CC#N)CCN; CC([CH]C#N)CCN + [H]; 93.6
- dimethylamino: CC(CC#N)CN(C)C; CC([CH]C#N)CN(C)C + [H]; 93.6
- hydroxymethyl: CC(CC#N)CCO; CC([CH]C#N)CCO + [H]; 93.6
- methylthio: CSCC(C)CC#N; CSCC(C)[CH]C#N + [H]; 93.7
- fluoro: CC(CF)CC#N; CC([CH]C#N)CF + [H]; 93.9
- methoxy: COCC(C)CC#N; COCC(C)[CH]C#N + [H]; 93.9
- hydroxy: CC(CO)CC#N; CC([CH]C#N)CO + [H]; 93.9
- methoxycarbonyl: COC(=O)CC(C)CC#N; COC(=O)CC(C)[CH]C#N + [H]; 94.0
- carboxy: CC(CC#N)CC(=O)O; CC([CH]C#N)CC(=O)O + [H]; 94.0
- nitro: CC(CC#N)C[N+](=O)[O-]; CC([CH]C#N)C[N+](=O)[O-] + [H]; 94.0
- trifluoromethyl: CC(CC#N)CC(F)(F)F; CC([CH]C#N)CC(F)(F)F + [H]; 94.1
- acetyl: CC(=O)CC(C)CC#N; CC(=O)CC(C)[CH]C#N + [H]; 94.2
- ethynyl: C#CCC(C)CC#N; C#CCC(C)[CH]C#N + [H]; 94.2
- cyano: CC(CC#N)CC#N; CC([CH]C#N)CC#N + [H]; 94.3
- carbamoyl: CC(CC#N)CC(N)=O; CC([CH]C#N)CC(N)=O + [H]; 94.4

### Oxime formation with NO

substituent: molecule; product; reaction enthalpy (kcal/mol)
- nitro: C#CCC(=O)C[N+](=O)[O-]; C#CCC(C[N+](=O)[O-])=NO + O; -13.9
- bromo: C#CCC(=O)CBr; C#CCC(CBr)=NO + O; -12.5
- fluoro: C#CCC(=O)CF; C#CCC(CF)=NO + O; -12.1
- carbamoyl: C#CCC(=O)CC(N)=O; C#CCC(CC(N)=O)=NO + O; -11.8
- cyano: C#CCC(=O)CC#N; C#CCC(CC#N)=NO + O; -11.7
- methylsulfonyl: C#CCC(=O)CS(C)(=O)=O; C#CCC(CS(C)(=O)=O)=NO + O; -11.6
- dimethylamino: C#CCC(=O)CN(C)C; C#CCC(CN(C)C)=NO + O; -11.5
- vinyl: C#CCC(=O)CC=C; C#CCC(CC=C)=NO + O; -11.4
- methylthio: C#CCC(=O)CSC; C#CCC(CSC)=NO + O; -11.3
- phenyl: C#CCC(=O)Cc1ccccc1; C#CCC(Cc1ccccc1)=NO + O; -11.1
- H: (2-oxopropyl)acetylene, C#CCC(C)=O; C#CCC(C)=NO + O; -11.1
- cyclopropyl: C#CCC(=O)CC1CC1; C#CCC(CC1CC1)=NO + O; -11.0
- ethynyl: C#CCC(=O)CC#C; C#CCC(CC#C)=NO + O; -10.9
- ethyl: C#CCC(=O)CCC; C#CCC(CCC)=NO + O; -10.8
- acetoxy: C#CCC(=O)COC(C)=O; C#CCC(COC(C)=O)=NO + O; -10.8
- tert-butyl: C#CCC(=O)CC(C)(C)C; C#CCC(CC(C)(C)C)=NO + O; -10.7
- dimethoxyphosphoryloxy: C#CCC(=O)COP(=O)(OC)OC; C#CCC(COP(=O)(OC)OC)=NO + O; -10.5
- acetamido: C#CCC(=O)CNC(C)=O; C#CCC(CNC(C)=O)=NO + O; -10.2
- aminomethyl: C#CCC(=O)CCN; C#CCC(CCN)=NO + O; -9.9
- hydroxymethyl: C#CCC(=O)CCO; C#CCC(CCO)=NO + O; -9.0

### Proton affinity

substituent: molecule; product; proton affinity (kcal/mol)
- fluoro: N#CC(N)(CF)Oc1ccccc1; N#CC([NH3+])(CF)Oc1ccccc1; 202.1
- chloro: N#CC(N)(CCl)Oc1ccccc1; N#CC([NH3+])(CCl)Oc1ccccc1; 203.1
- H: CC(N)(C#N)Oc1ccccc1; CC([NH3+])(C#N)Oc1ccccc1; 203.7
- 2-thienyl: N#CC(N)(Cc1cccs1)Oc1ccccc1; N#CC([NH3+])(Cc1cccs1)Oc1ccccc1; 209.9
- acetoxy: CC(=O)OCC(N)(C#N)Oc1ccccc1; CC(=O)OCC([NH3+])(C#N)Oc1ccccc1; 212.9
- amino: N#CC(N)(CN)Oc1ccccc1; N#CC([NH3+])(CN)Oc1ccccc1; 213.4